Calculated bonds broken and formed (isolated molecules, 298.15 K, bond dissociation enthalpies in kJ/mol, ±2 kJ/mol)

C#CC=CCCc1ccccc1 + Cl → ClCCc1ccccc1 + C#CC=C: ΔH 36.9 kJ/mol
  broken: C-C in C#CC=CCCc1ccccc1 436.3, Cl-H in Cl 431.1
  formed: C-Cl in ClCCc1ccccc1 357.8, C-H in C#CC=C 472.7